## Conformers of CS[C@H]1C[C@](Cl)(/C(S)=C(/C)B(O)O)CS1, calculated (gas phase, atoms numbered as in the SMILES, hydrogens last, from a machine-learned potential, ±0.1 kcal/mol)

conformer	shape	energy above the lowest (kcal/mol)
1	C1-S2-C3-C4 79°; C4-C5-C7-S8 -31°; C5-C7-S8-H22 57°; C7-C9-B11-O12 -117°; C9-B11-O12-H26 15°	0.00
2	C1-S2-C3-C4 79°; C4-C5-C7-S8 -107°; C5-C7-S8-H22 -149°; C7-C9-B11-O12 -72°; C9-B11-O12-H26 -178°	1.52
3	C1-S2-C3-C4 175°; C4-C5-C7-S8 -85°; C5-C7-S8-H22 -62°; C7-C9-B11-O12 -70°; C9-B11-O12-H26 -178°	2.34
4	C1-S2-C3-C4 79°; C4-C5-C7-S8 -96°; C5-C7-S8-H22 50°; C7-C9-B11-O12 119°; C9-B11-O12-H26 175°	3.93